Weakest bonds, computed (gas phase, 298.15 K, ±2 kJ/mol):

molecule                  weakest bond  bond dissociation enthalpy (kJ/mol)
COC(=O)c1ccc(C(=O)OO)cc1  O-O           190